Distorted molecules, calculated positions (nm) and forces (kJ/mol/nm, ±9). Atoms in the order of the SMILES, hydrogens last

[O-][N+]#C[SiH3]

Energy above the relaxed shape: 82.4 kJ/mol

atom x y z Fx Fy Fz
O1 -0.1163 -0.0249 0.2927 706 -12 -1576
N2 -0.0701 -0.0208 0.1805 1809 346 -6499
C3 -0.0315 -0.0166 0.0566 -3525 -664 10573
Si4 0.0425 0.0058 -0.0965 1000 1429 -2082
H5 0.0054 0.1424 -0.1456 177 -346 141
H6 -0.0170 -0.0902 -0.1831 -253 -689 -665
H7 0.1885 -0.0073 -0.0932 87 -65 107

C#CCC=N

Energy above the relaxed shape: 123.4 kJ/mol

atom x y z Fx Fy Fz
C1 0.0974 -0.0188 -0.1890 2712 1288 -11356
C2 0.0741 -0.0269 -0.0794 -2093 -1007 8868
C3 0.0410 -0.0410 0.0572 -3558 -2962 2095
C4 -0.0845 0.0320 0.1088 -7 1402 -4311
N5 -0.1535 0.1043 0.0253 -1281 -619 5202
H6 0.1275 -0.0018 -0.2941 -507 -350 1423
H7 0.0254 -0.1508 0.0971 53 1376 -1466
H8 0.1159 -0.0216 0.1209 3027 1369 1927
H9 -0.1196 0.0292 0.2064 -102 -453 1784
H10 -0.1099 0.0979 -0.0572 1757 -43 -4168